Enthalpies of isomers, calculated (gas phase, 298.15 K)

C8H11BN2O7S2 (±1.3 kJ/mol)

isomer	enthalpy above the lowest of these (kJ/mol)
O=C(O)[C@H]1CC[C@](B(O)O)(S(=O)(=O)c2cnc(O)s2)N1	3.7
O=C(O)[C@H]1CC[C@@](B(O)O)(S(=O)(=O)c2cnc(O)s2)N1	0.0

C11H14ClN5O2 (±1.2 kJ/mol)

isomer	enthalpy above the lowest of these (kJ/mol)
C=C[C@]1(C(=O)Nc2ccnnn2)C[C@@H](Cl)NC[C@@H]1O	19.9
C=C[C@]1(C(=O)Nc2ccnnn2)C[C@H](Cl)NC[C@@H]1O	10.8
C=C[C@]1(C(=O)Nc2ccnnn2)C[C@@H](Cl)NC[C@H]1O	4.3
C=C[C@]1(C(=O)Nc2ccnnn2)C[C@H](Cl)NC[C@H]1O	0.0

C10H12FNO (±1 kJ/mol)

isomer	enthalpy above the lowest of these (kJ/mol)
CO/C(C)=N\Cc1ccc(F)cc1	15.7
CO/C(C)=N/Cc1ccc(F)cc1	0.0

C9H19N3O (±1 kJ/mol)

isomer	enthalpy above the lowest of these (kJ/mol)
NN[C@]12CCCN[C@H]1CCCCO2	6.8
NN[C@]12CCCN[C@@H]1CCCCO2	0.0

C10H16FN4O2P (±1.2 kJ/mol)

isomer	enthalpy above the lowest of these (kJ/mol)
CC(=O)N[C@H](N)O/N=C\c1cc(F)cn1P(C)C	1.1
CC(=O)N[C@H](N)O/N=C/c1cc(F)cn1P(C)C	0.0

C10H14 (±0.8 kJ/mol)

isomer	enthalpy above the lowest of these (kJ/mol)
CC#C[C@H]1CCC=C[C@H]1C	3.2
CC#C[C@H]1CCC=C[C@@H]1C	0.0

C9H13NO3 (±2 kJ/mol)

isomer	enthalpy above the lowest of these (kJ/mol)
O=C(CC1CCC1)O/N=C/[C@H]1CO1	415.0
COc1ccccc1OCCNO	326.1
C=C[C@H](NC(C)=O)O/C=C\[C@@H]1CO1	291.7
CC#CCN(C)C(=O)CC(=O)OC	208.2
N#C[C@](O)(CCC(=O)O)C1CCC1	105.6
OCC[C@H](CO)c1ncccc1O	91.9
CC(=O)N[C@H]1CCC(=O)[C@@H](C=O)C1	32.9
CC(=O)[C@H]1CCN(C(C)=O)C(=O)C1	0.0

C13H20F3N3OS (±1.3 kJ/mol)

isomer	enthalpy above the lowest of these (kJ/mol)
C[C@]12CS[C@]1(OC(F)(F)F)NC[C@H]2/N=C\[C@@H]1CCCCN1	41.5
C[C@]12CS[C@]1(OC(F)(F)F)NC[C@@H]2/N=C/[C@H]1CCCCN1	0.0